Calculated positions (Å), displacements from the relaxed shape (Å), forces (kJ/mol/Å, ±0.9) and work on the way back, half of force times distance (kJ/mol), distorted molecules. Atoms in the order of the SMILES, hydrogens last

**CC(=O)N/C(O)=C/C(=O)CC(F)F**

C1: at (-1.724, -3.855, 0.157); moved by (-0.039, 0.052, 0.019); force (144.5, -321.1, -148.7); work (12.6)
C2: at (-1.282, -2.317, 0.069); moved by (0.082, 0.119, -0.105); force (-989.3, -723.4, 126.8); work (90.3)
O3: at (-2.243, -1.614, 0.192); moved by (-0.044, -0.047, -0.071); force (45.2, 310.8, -35.6); work (7.0)
N4: at (-0.048, -2.241, 0.075); moved by (-0.045, -0.067, -0.027); force (280.6, 729.5, 6.4); work (30.8)
C5: at (0.603, -1.097, 0.176); moved by (-0.027, -0.143, 0.059); force (528.2, 732.0, -107.5); work (62.6)
O6: at (2.022, -1.181, -0.035); moved by (0.087, -0.084, -0.078); force (-444.7, 105.5, 168.6); work (30.4)
C7: at (-0.025, 0.398, 0.285); moved by (-0.048, 0.123, 0.093); force (304.3, -702.0, -22.9); work (51.5)
C8: at (0.871, 1.411, 0.190); moved by (0.015, -0.019, -0.004); force (-101.2, 185.5, -50.3); work (2.4)
O9: at (2.142, 1.326, 0.062); moved by (0.040, -0.052, -0.063); force (-1.0, -110.4, 75.9); work (-0.5)
C10: at (0.158, 2.787, 0.240); moved by (-0.053, -0.004, -0.067); force (666.3, 125.8, 239.2); work (25.9)
C11: at (0.758, 3.827, -0.701); moved by (-0.028, 0.084, 0.007); force (741.8, -1272.5, -189.8); work (64.5)
F12: at (0.459, 3.341, -1.993); moved by (0.055, -0.025, -0.036); force (-7.1, 80.8, 10.0); work (1.4)
F13: at (0.324, 4.875, -0.496); moved by (0.040, -0.115, 0.004); force (-482.9, 1163.5, 139.6); work (76.3)
H14: at (-2.816, -4.203, 0.160); moved by (-0.053, -0.177, 0.025); force (141.4, 146.5, -35.3); work (17.2)
H15: at (-1.157, -4.544, -0.658); moved by (0.105, -0.173, 0.094); force (-133.7, 167.3, 112.8); work (16.2)
H16: at (-1.311, -4.424, 1.023); moved by (-0.043, -0.020, 0.011); force (-5.7, 104.5, 6.7); work (0.9)
H17: at (0.569, -2.883, 0.076); moved by (-0.058, 0.073, 0.045); force (428.3, -656.0, -27.9); work (37.0)
H18: at (2.408, 0.012, 0.173); moved by (0.108, 0.164, 0.119); force (-149.5, -16.1, -95.0); work (15.0)
H19: at (-1.041, 0.255, 0.189); moved by (0.006, -0.093, -0.053); force (-198.0, 99.6, 20.4); work (5.8)
H20: at (0.555, 3.289, 1.267); moved by (0.126, 0.104, -0.034); force (-165.1, -130.8, -169.6); work (14.3)
H21: at (-0.817, 2.816, 0.023); moved by (0.051, 0.073, -0.154); force (-373.6, -43.6, 3.9); work (11.4)
H22: at (1.955, 3.773, -0.638); moved by (0.084, -0.024, 0.050); force (-228.8, 24.4, -27.6); work (10.6)

Sum of the work: 583.6 kJ/mol. Energy above the relaxed shape: 594.0 kJ/mol

**Cc1ccc([C@@H](O)/C=C/C(F)F)cc1**

C1: at (2.636, 1.733, -3.001); moved by (0.056, -0.065, -0.069); force (-592.6, 379.4, 251.2); work (37.6)
C2: at (1.600, 1.365, -1.875); moved by (0.030, -0.036, 0.017); force (113.1, 378.9, -169.9); work (6.6)
C3: at (1.133, 2.374, -0.958); moved by (-0.001, 0.062, -0.025); force (-452.3, -1632.3, -68.4); work (49.5)
C4: at (0.266, 1.939, 0.023); moved by (0.092, -0.013, 0.014); force (10.6, 166.9, -82.3); work (1.2)
C5: at (-0.257, 0.683, -0.032); moved by (0.108, 0.013, -0.046); force (-277.0, -164.6, 340.3); work (23.9)
C6: at (-1.314, 0.282, 1.087); moved by (0.111, 0.006, 0.070); force (-176.9, -473.9, -608.3); work (32.5)
O7: at (-2.710, -0.176, 0.415); moved by (-0.074, -0.075, 0.040); force (150.7, 177.7, -52.4); work (13.3)
C8: at (-1.075, -0.992, 1.772); moved by (-0.110, -0.125, -0.095); force (838.9, 823.6, 285.3); work (111.2)
C9: at (-1.550, -2.115, 1.906); moved by (0.014, -0.062, 0.000); force (-403.5, -519.3, 19.3); work (-13.3)
C10: at (-1.056, -3.115, 2.871); moved by (0.019, 0.065, 0.124); force (-395.4, -433.5, -330.8); work (38.4)
F11: at (0.070, -2.945, 3.362); moved by (-0.037, -0.060, 0.017); force (330.3, 92.5, 167.2); work (7.5)
F12: at (-0.889, -4.458, 1.977); moved by (-0.024, -0.179, 0.011); force (-30.3, 243.0, 149.1); work (20.6)
C13: at (0.076, -0.248, -0.955); moved by (0.000, 0.003, -0.017); force (110.8, 134.1, -180.0); work (-1.7)
C14: at (0.996, 0.190, -1.944); moved by (-0.032, 0.076, -0.067); force (-47.0, -540.8, -24.0); work (19.0)
H15: at (3.164, 0.971, -3.237); moved by (-0.018, 0.025, 0.002); force (351.1, -451.6, -175.4); work (9.0)
H16: at (3.098, 2.532, -2.580); moved by (-0.149, -0.040, -0.023); force (253.8, 179.2, 123.4); work (23.9)
H17: at (2.160, 2.288, -3.802); moved by (0.076, 0.098, 0.019); force (-45.9, -80.8, -61.4); work (6.3)
H18: at (1.425, 3.172, -0.929); moved by (-0.120, -0.141, -0.006); force (565.9, 1481.6, 14.2); work (138.4)
H19: at (-0.119, 2.691, 0.689); moved by (0.037, 0.017, -0.056); force (-7.0, -10.5, 49.4); work (1.6)
H20: at (-1.643, 1.044, 1.611); moved by (-0.038, -0.091, -0.063); force (-76.3, 345.9, 299.4); work (23.7)
H21: at (-2.900, 0.478, -0.291); moved by (-0.099, -0.056, 0.033); force (18.0, -58.7, 65.1); work (-1.8)
H22: at (-0.053, -0.721, 2.433); moved by (0.025, -0.035, -0.027); force (-215.0, -106.0, -132.4); work (-1.0)
H23: at (-2.502, -2.205, 1.386); moved by (-0.048, 0.042, 0.063); force (7.7, -104.9, 21.6); work (1.7)
H24: at (-1.820, -3.541, 3.567); moved by (-0.046, -0.068, 0.037); force (71.1, 70.1, -33.1); work (4.6)
H25: at (-0.415, -1.171, -1.071); moved by (-0.085, 0.083, -0.138); force (-40.6, -100.3, 27.0); work (4.3)
H26: at (1.347, -0.671, -2.664); moved by (-0.017, -0.059, -0.057); force (-62.2, 204.3, 105.7); work (8.5)

Sum of the work: 565.4 kJ/mol. Energy above the relaxed shape: 549.9 kJ/mol